# Geometry and vibrations of CS(=O)(=O)c1cc2c([nH]1)CC[C@H](C(=O)NC(F)(F)C1CC1)C2, C14H18F2N2O3S (computed, isolated molecules, Å, at the energy minimum)

40
CS(=O)(=O)c1cc2c([nH]1)CC[C@H](C(=O)NC(F)(F)C1CC1)C2
C 2.7616 -0.0960 -5.8678
S 1.0811 -0.5947 -5.6516
O 1.0192 -2.0031 -5.8902
O 0.2611 0.3237 -6.3936
C 0.7421 -0.2911 -3.9813
C 1.0271 -1.0127 -2.8428
C 0.5255 -0.2605 -1.7516
C -0.0455 0.8858 -2.2668
N 0.1029 0.8673 -3.6203
C -0.7398 1.9455 -1.4831
C -0.3853 1.7748 -0.0054
C -0.4936 0.3055 0.4347
C -0.2767 0.2465 1.9337
O 0.8207 0.3698 2.4367
N -1.4221 0.0713 2.6693
C -1.4943 0.2332 4.0870
F -1.3397 1.5491 4.4035
F -2.7820 -0.0705 4.4092
C -0.5368 -0.5921 4.8805
C -0.8996 -2.0081 5.2111
C -0.9020 -0.9585 6.2870
C 0.5443 -0.5598 -0.2853
H 3.3938 -0.7085 -5.2319
H 2.8526 0.9574 -5.6190
H 2.9947 -0.2643 -6.9172
H 1.5211 -1.9693 -2.8164
H -0.2822 1.5111 -4.2906
H -0.4472 2.9403 -1.8231
H -1.8222 1.8673 -1.6196
H 0.6399 2.1034 0.1740
H -1.0380 2.3997 0.6058
H -1.4962 -0.0599 0.1912
H -2.3076 0.1238 2.1955
H 0.4913 -0.3656 4.6533
H -0.1024 -2.7341 5.1982
H -1.8603 -2.3674 4.8760
H -0.1037 -0.9619 7.0116
H -1.8620 -0.6338 6.6557
H 0.3369 -1.6159 -0.1053
H 1.5230 -0.3478 0.1489

Frequencies (harmonic, cm-1): 11, 25, 27, 48, 52, 77, 97, 102, 125, 154, 168, 182, 218, 224, 235, 248, 254, 294, 309, 326, 346, 352, 378, 399, 448, 459, 480, 485, 499, 520, 551, 569, 597, 633, 647, 659, 680, 734, 764, 766, 785, 800, 805, 842, 847, 867, 911, 935, 942, 965, 972, 978, 996, 1008, 1024, 1056, 1064, 1081, 1090, 1104, 1120, 1123, 1147, 1160, 1173, 1175, 1183, 1192, 1210, 1212, 1229, 1240, 1267, 1284, 1305, 1327, 1334, 1353, 1370, 1378, 1392, 1414, 1441, 1448, 1460, 1462, 1474, 1481, 1490, 1494, 1504, 1523, 1535, 1538, 1623, 1770, 3022, 3023, 3044, 3046, 3060, 3072, 3087, 3097, 3157, 3163, 3165, 3177, 3233, 3246, 3253, 3259, 3634, 3642
Zero-point energy: 834 kJ/mol
Entropy at 298.15 K (vibrations below 60 cm^-1 counted as 60): 632.6 J/(mol K)
Rotational constants (GHz): 0.890, 0.081, 0.078